**Conformers (computed, gas phase, atoms numbered as in the SMILES, hydrogens last, machine-learned potential, ±0.4 kJ/mol)**

COC(=O)[C@]1(F)[C@@H](F)O[C@H](NN)[C@@]2(C(F)(F)F)OCNC[C@@H]12:

conformer,shape,relative energy (kJ/mol)
1,C1-O2-C3-O4 0°; O2-C3-C5-F6 -5°; O9-C10-N11-N12 65°; C10-N11-N12-H29 85°; C10-C13-C14-F15 74°,0.00
2,C1-O2-C3-O4 -1°; O2-C3-C5-F6 -7°; O9-C10-N11-N12 -37°; C10-N11-N12-H29 -92°; C10-C13-C14-F15 67°,10.56
3,C1-O2-C3-O4 0°; O2-C3-C5-F6 -5°; O9-C10-N11-N12 162°; C10-N11-N12-H29 86°; C10-C13-C14-F15 71°,15.53
4,C1-O2-C3-O4 1°; O2-C3-C5-F6 180°; O9-C10-N11-N12 77°; C10-N11-N12-H29 -167°; C10-C13-C14-F15 71°,19.08
5,C1-O2-C3-O4 -1°; O2-C3-C5-F6 -2°; O9-C10-N11-N12 -54°; C10-N11-N12-H29 -105°; C10-C13-C14-F15 -175°,27.05

COC(=O)[C@]1(F)[C@@H](F)O[C@@H](NN)[C@]2(C(F)(F)F)OCNC[C@H]12:

conformer,shape,relative energy (kJ/mol)
1,C1-O2-C3-O4 -2°; O2-C3-C5-F6 -37°; O9-C10-N11-N12 -62°; C10-N11-N12-H29 -155°; C10-C13-C14-F15 72°,0.00
2,C1-O2-C3-O4 -2°; O2-C3-C5-F6 -33°; O9-C10-N11-N12 -56°; C10-N11-N12-H29 39°; C10-C13-C14-F15 -170°,1.45
3,C1-O2-C3-O4 -1°; O2-C3-C5-F6 150°; O9-C10-N11-N12 -62°; C10-N11-N12-H29 -154°; C10-C13-C14-F15 72°,5.22
4,C1-O2-C3-O4 -8°; O2-C3-C5-F6 155°; O9-C10-N11-N12 -54°; C10-N11-N12-H29 -83°; C10-C13-C14-F15 74°; C3 on C5 axial; F6 on C5 equatorial; F8 on C7 axial; N11 on C10 axial; C14 on C13 equatorial; O18 on C13 axial; C21 on C22 equatorial; C10 on C13 equatorial; C14 on C13 axial; C5 on C22 axial,9.98
5,C1-O2-C3-O4 0°; O2-C3-C5-F6 145°; O9-C10-N11-N12 -67°; C10-N11-N12-H29 -158°; C10-C13-C14-F15 45°,19.30

COC(=O)[C@]1(F)C[C@H]2CC[C@H]2O1:

conformer,shape,relative energy (kJ/mol)
1,C1-O2-C3-O4 0°; O2-C3-C5-F6 -50°,0.00
2,C1-O2-C3-O4 1°; O2-C3-C5-F6 -35°,0.03
3,C1-O2-C3-O4 -1°; O2-C3-C5-F6 -176°,2.52
4,C1-O2-C3-O4 1°; O2-C3-C5-F6 41°,4.33